Bond lengths and angles (calculated, gas phase, atoms numbered as in the SMILES, hydrogens last)

CN(C)C(=O)[C@@H]1NN(CCO)[C@H](F)[C@@H]1[Si](C)(C)C:

bond	length (Å)
C1-N2	1.450
N2-C3	1.450
N2-C4	1.357
C4=O5	1.223
C4-C6	1.520
C6-N7	1.460
N7-N8	1.442
N8-C9	1.456
C9-C10	1.517
C10-O11	1.412
N8-C12	1.419
C12-F13	1.421
C12-C14	1.524
C14-Si15	1.909
Si15-C16	1.874
Si15-C17	1.869
Si15-C18	1.860
C14-C6	1.574
C1-H19	1.088
C1-H20	1.085
C1-H21	1.092
C3-H22	1.084
C3-H23	1.090
C3-H24	1.092
C6-H25	1.087
N7-H26	1.025
C9-H27	1.091
C9-H28	1.096
C10-H29	1.090
C10-H30	1.095
O11-H31	0.967
C12-H32	1.087
C14-H33	1.095
C16-H34	1.092
C16-H35	1.092
C16-H36	1.090
C17-H37	1.090
C17-H38	1.092
C17-H39	1.092
C18-H40	1.092
C18-H41	1.089
C18-H42	1.089

angle	value (degrees)
C1-N2-C3	116.0
C1-N2-C4	124.1
C3-N2-C4	119.0
N2-C4-O5	122.8
N2-C4-C6	117.2
O5-C4-C6	120.0
C4-C6-N7	108.0
C4-C6-C14	115.4
N7-C6-C14	105.8
C6-N7-N8	102.0
N7-N8-C9	111.9
N7-N8-C12	105.7
C9-N8-C12	117.5
N8-C9-C10	111.0

CN(C)C(=O)[C@@H]1NN(CCO)[C@H](F)[C@H]1[Si](C)(C)C:

bond	length (Å)
C1-N2	1.450
N2-C3	1.449
N2-C4	1.356
C4=O5	1.224
C4-C6	1.529
C6-N7	1.472
N7-N8	1.440
N8-C9	1.456
C9-C10	1.516
C10-O11	1.414
N8-C12	1.433
C12-F13	1.412
C12-C14	1.522
C14-Si15	1.884
Si15-C16	1.871
Si15-C17	1.866
Si15-C18	1.865
C14-C6	1.543
C1-H19	1.092
C1-H20	1.090
C1-H21	1.084
C3-H22	1.084
C3-H23	1.091
C3-H24	1.091
C6-H25	1.093
N7-H26	1.025
C9-H27	1.088
C9-H28	1.095
C10-H29	1.095
C10-H30	1.088
O11-H31	0.963
C12-H32	1.089
C14-H33	1.092
C16-H34	1.092
C16-H35	1.092
C16-H36	1.091
C17-H37	1.092
C17-H38	1.091
C17-H39	1.091
C18-H40	1.091
C18-H41	1.091
C18-H42	1.091

angle	value (degrees)
C1-N2-C3	115.6
C1-N2-C4	125.1
C3-N2-C4	119.2
N2-C4-O5	122.7
N2-C4-C6	116.6
O5-C4-C6	120.8
C4-C6-N7	111.6
C4-C6-C14	113.1
N7-C6-C14	105.6
C6-N7-N8	100.3
N7-N8-C9	112.3
N7-N8-C12	106.3
C9-N8-C12	117.6
N8-C9-C10	109.1

CN(C)C(=O)COC(=O)c1nn[nH]n1:

bond	length (Å)
C1-N2	1.448
N2-C3	1.450
N2-C4	1.358
C4=O5	1.216
C4-C6	1.531
C6-O7	1.416
O7-C8	1.338
C8=O9	1.200
C8-C10	1.482
C10:N11	1.355
N11:N12	1.304
N12:N13	1.324
N13:N14	1.315
N14:C10	1.327
C1-H15	1.085
C1-H16	1.088
C1-H17	1.093
C3-H18	1.084
C3-H19	1.089
C3-H20	1.092
C6-H21	1.087
C6-H22	1.089
N13-H23	1.006

angle	value (degrees)
C1-N2-C3	116.2
C1-N2-C4	123.3
C3-N2-C4	118.5
N2-C4-O5	123.7
N2-C4-C6	115.8
O5-C4-C6	120.4
C4-C6-O7	109.5
C6-O7-C8	113.8
O7-C8-O9	125.4
O7-C8-C10	110.7
O9-C8-C10	123.9
C8-C10-N11	125.3
C8-C10-N14	121.9
N11-C10-N14	112.7

CN(C)C(=O)N(B(O)OB(O)O)C(=O)c1nnn(/C=N/O)n1:

bond	length (Å)
C1-N2	1.448
N2-C3	1.450
N2-C4	1.342
C4=O5	1.213
C4-N6	1.455
N6-B7	1.471
B7-O8	1.351
B7-O9	1.355
O9-B10	1.396
B10-O11	1.350
B10-O12	1.357
N6-C13	1.375
C13=O14	1.219
C13-C15	1.489
C15:N16	1.356
N16:N17	1.301
N17:N18	1.333
N18-C19	1.405
C19=N20	1.268
N20-O21	1.386
N18:N22	1.322
N22:C15	1.322
C1-H23	1.089
C1-H24	1.082
C1-H25	1.091
C3-H26	1.084
C3-H27	1.092
C3-H28	1.088
O8-H29	0.974
O11-H30	0.962
O12-H31	0.957
C19-H32	1.081
O21-H33	0.960

angle	value (degrees)
C1-N2-C3	115.6
C1-N2-C4	125.0
C3-N2-C4	117.0
N2-C4-O5	125.3
N2-C4-N6	115.5
O5-C4-N6	119.2
C4-N6-B7	119.8
C4-N6-C13	117.3
B7-N6-C13	120.9
N6-B7-O8	121.0
N6-B7-O9	116.8
O8-B7-O9	122.2
B7-O9-B10	127.1
O9-B10-O11	123.7